**Enthalpies of homolysis (computed, gas phase, 298.15 K, ±2 kJ/mol)**

C#CCc1cccc(C=C)c1:

bond: radicals formed | enthalpy of homolysis (kJ/mol)
- C-C: [C]#C + [CH2]c1cccc(C=C)c1 | 467
- C-C: C#C[CH2] + C=Cc1c[c]ccc1 | 378
- C-C: C#CCc1c[c]ccc1 + [CH]=C (vinyl radical) | 482
- C-H: [C]#CCc1cccc(C=C)c1 + [H] (hydrogen atom) | 558
- C-H: C#C[CH]c1cccc(C=C)c1 + [H] (hydrogen atom) | 330
- C-H: C#CCc1[c]ccc(C=C)c1 + [H] (hydrogen atom) | 474
- C-H: C#CCc1c[c]cc(C=C)c1 + [H] (hydrogen atom) | 471
- C-H: C#CCc1cc[c]c(C=C)c1 + [H] (hydrogen atom) | 470
- C-H: C#CCc1cccc([C]=C)c1 + [H] (hydrogen atom) | 430
- C-H: [CH]=Cc1cccc(CC#C)c1 + [H] (hydrogen atom) | 465
- C-H: C#CCc1[c]c(C=C)ccc1 + [H] (hydrogen atom) | 470

CC(C)(C)c1cccc(OCCN)c1:

- C-C: [CH3] (methyl radical) + C[C](C)c1cccc(OCCN)c1 | 318
- C-C: C[C](C)C (tert-butyl radical) + NCCOc1c[c]ccc1 | 411
- C-O: CC(C)(C)c1c[c]ccc1 + NCC[O] | 427
- C-O: CC(C)(C)c1cccc([O])c1 + [CH2]CN | 284
- C-C: [CH2]Oc1cccc(C(C)(C)C)c1 + [CH2]N | 341
- C-N: [CH2]COc1cccc(C(C)(C)C)c1 + [NH2] (amino radical) | 365
- C-H: [CH2]C(C)(C)c1cccc(OCCN)c1 + [H] (hydrogen atom) | 428
- C-H: CC(C)(C)c1[c]ccc(OCCN)c1 + [H] (hydrogen atom) | 470
- C-H: CC(C)(C)c1c[c]cc(OCCN)c1 + [H] (hydrogen atom) | 469
- C-H: CC(C)(C)c1cc[c]c(OCCN)c1 + [H] (hydrogen atom) | 473
- C-H: CC(C)(C)c1cccc(O[CH]CN)c1 + [H] (hydrogen atom) | 404
- C-H: CC(C)(C)c1cccc(OC[CH]N)c1 + [H] (hydrogen atom) | 386
- N-H: CC(C)(C)c1cccc(OCC[NH])c1 + [H] (hydrogen atom) | 422
- C-H: CC(C)(C)c1[c]c(OCCN)ccc1 + [H] (hydrogen atom) | 466